Calculated reaction thermochemistry (isolated molecules, 298.15 K, from a machine-learned potential, ±0.6 kcal/mol)

reaction	type	heat of reaction (kcal/mol)	Gibbs energy of reaction (kcal/mol)
NC(=O)n1cccc1[N+](=O)[O-] + water (O) -> NC(=O)n1cccc1 + nitric acid (O[N+](=O)[O-])	reverse of the nitration of the aromatic ring with nitric acid	24.4	22.7
ammonia (N) + O=C(O)n1cccc1 -> NC(=O)n1cccc1 + water (O)	reverse of the hydrolysis of the C(=O)-N bond	-0.7	-0.9
NC(=O)n1ccc([N+](=O)[O-])c1 + water (O) -> NC(=O)n1cccc1 + nitric acid (O[N+](=O)[O-])	reverse of the nitration of the aromatic ring with nitric acid	29.3	28.1
NC(=O)n1ccc(Cl)c1 + hydrogen chloride (Cl) -> NC(=O)n1cccc1 + chlorine (ClCl)	reverse of the chlorination of the aromatic ring	26.7	26.3
NC(=O)n1cccc1Cl + hydrogen chloride (Cl) -> NC(=O)n1cccc1 + chlorine (ClCl)	reverse of the chlorination of the aromatic ring	24.9	25.0